# Computed conformers (gas phase, atoms numbered as in the SMILES, hydrogens last, machine-learned potential, ±0.004 eV)

## COC(=O)[C@@H]1C[C@@H](C2CC2)C(=O)O1

| conformer | shape | ΔE (eV) |
| --- | --- | --- |
| 1 | C1-O2-C3-O4 -1°; O2-C3-C5-C6 -97°; C6-C7-C8-C9 -159° | 0.000 |
| 2 | C1-O2-C3-O4 -1°; O2-C3-C5-C6 -94°; C6-C7-C8-C9 85° | 0.014 |
| 3 | C1-O2-C3-O4 -1°; O2-C3-C5-C6 83°; C6-C7-C8-C9 -160° | 0.014 |
| 4 | C1-O2-C3-O4 -1°; O2-C3-C5-C6 -91°; C6-C7-C8-C9 86° | 0.051 |

## O=C(C[C@@H](O)Oc1ccccc1)CC(F)(F)F

| conformer | shape | ΔE (eV) |
| --- | --- | --- |
| 1 | O1-C2-C3-C4 44°; C2-C3-C4-O5 -63°; C3-C4-O5-H21 46°; C3-C4-O6-C7 165°; C4-O6-C7-C8 10°; hydrogen bond O5-H···O1 1.96 Å | 0.000 |
| 2 | O1-C2-C3-C4 62°; C2-C3-C4-O5 -65°; C3-C4-O5-H21 41°; C3-C4-O6-C7 165°; C4-O6-C7-C8 12°; hydrogen bond O5-H···O1 2.02 Å | 0.010 |
| 3 | O1-C2-C3-C4 132°; C2-C3-C4-O5 -173°; C3-C4-O5-H21 58°; C3-C4-O6-C7 162°; C4-O6-C7-C8 -167° | 0.090 |
| 4 | O1-C2-C3-C4 -123°; C2-C3-C4-O5 47°; C3-C4-O5-H21 57°; C3-C4-O6-C7 161°; C4-O6-C7-C8 -164° | 0.098 |

## CC(C)[C@@H]1C[C@@H]1[Si](C)(C)C

| conformer | shape | ΔE (eV) |
| --- | --- | --- |
| 1 | C1-C2-C4-C5 153°; C5-C6-Si7-C8 76° | 0.000 |
| 2 | C1-C2-C4-C5 15°; C5-C6-Si7-C8 129° | 0.157 |
| 3 | C1-C2-C4-C5 32°; C5-C6-Si7-C8 -6° | 0.169 |
| 4 | C1-C2-C4-C5 5°; C5-C6-Si7-C8 -166° | 0.220 |

## C=C(CCO)CO/C=C/c1cccs1

| conformer | shape | ΔE (eV) |
| --- | --- | --- |
| 1 | C1-C2-C3-C4 95°; C2-C3-C4-O5 -63°; C3-C4-O5-H21 51°; C1-C2-C6-O7 -5°; C2-C6-O7-C8 -180° | 0.000 |
| 2 | C1-C2-C3-C4 130°; C2-C3-C4-O5 -52°; C3-C4-O5-H21 -55°; C1-C2-C6-O7 128°; C2-C6-O7-C8 179° | 0.022 |
| 3 | C1-C2-C3-C4 125°; C2-C3-C4-O5 -58°; C3-C4-O5-H21 -178°; C1-C2-C6-O7 141°; C2-C6-O7-C8 -73° | 0.031 |
| 4 | C1-C2-C3-C4 19°; C2-C3-C4-O5 64°; C3-C4-O5-H21 -54°; C1-C2-C6-O7 3°; C2-C6-O7-C8 178° | 0.037 |
| 5 | C1-C2-C3-C4 16°; C2-C3-C4-O5 65°; C3-C4-O5-H21 -54°; C1-C2-C6-O7 141°; C2-C6-O7-C8 -73° | 0.040 |

## CCO[C@@H]1CO[C@@H](NC(C)=O)S[C@H]2CCCN[C@@H]21

| conformer | shape | ΔE (eV) |
| --- | --- | --- |
| 1 | C1-C2-O3-C4 175°; C2-O3-C4-C5 -84°; O6-C7-N8-C9 -88°; C7-N8-C9-C10 175°; S12 on C13 equatorial; C4 on C18 equatorial | 0.000 |
| 2 | C1-C2-O3-C4 -99°; C2-O3-C4-C5 -152°; O6-C7-N8-C9 -129°; C7-N8-C9-C10 176°; S12 on C13 equatorial; C4 on C18 equatorial | 0.020 |
| 3 | C1-C2-O3-C4 -82°; C2-O3-C4-C5 -85°; O6-C7-N8-C9 -74°; C7-N8-C9-C10 -18°; S12 on C13 equatorial; C4 on C18 equatorial | 0.024 |
| 4 | C1-C2-O3-C4 180°; C2-O3-C4-C5 -104°; O6-C7-N8-C9 -92°; C7-N8-C9-C10 173°; S12 on C13 equatorial; C4 on C18 equatorial; hydrogen bond N17-H···O3 2.11 Å | 0.044 |
| 5 | C1-C2-O3-C4 -83°; C2-O3-C4-C5 -87°; O6-C7-N8-C9 -84°; C7-N8-C9-C10 174°; S12 on C13 equatorial; C4 on C18 equatorial | 0.048 |

## CCO[C@@H]1CO[C@@H](NC(C)=O)S[C@H]2CCCN[C@H]21

| conformer | shape | ΔE (eV) |
| --- | --- | --- |
| 1 | C1-C2-O3-C4 174°; C2-O3-C4-C5 -166°; O6-C7-N8-C9 -99°; C7-N8-C9-C10 169°; S12 on C13 axial; C4 on C18 equatorial | 0.000 |
| 2 | C1-C2-O3-C4 178°; C2-O3-C4-C5 -90°; O6-C7-N8-C9 -99°; C7-N8-C9-C10 170°; S12 on C13 axial; C4 on C18 equatorial | 0.002 |
| 3 | C1-C2-O3-C4 -178°; C2-O3-C4-C5 -88°; O6-C7-N8-C9 -90°; C7-N8-C9-C10 -172°; S12 on C13 axial; C4 on C18 equatorial | 0.032 |
| 4 | C1-C2-O3-C4 -83°; C2-O3-C4-C5 -86°; O6-C7-N8-C9 -125°; C7-N8-C9-C10 177° | 0.136 |
| 5 | C1-C2-O3-C4 -166°; C2-O3-C4-C5 72°; O6-C7-N8-C9 -128°; C7-N8-C9-C10 176°; S12 on C13 axial; C4 on C18 equatorial | 0.147 |